**Computed electron affinities of radicals (gas phase, 298.15 K, machine-learned potential, ±0.5 kcal/mol)**

radical: anion, electron affinity (kcal/mol)
[C]#CC1CCNCS1: [C-]#CC1CCNCS1, 73.9